Distorted molecules: calculated forces (eV/Å, ±0.009) and positions (Å); atoms in the order of the SMILES, hydrogens last

FC(F)(F)COC(=S)CC(F)(F)F:

Energy above the relaxed shape: 3.831 eV

atom  Fx (eV/Å)  Fy (eV/Å)  Fz (eV/Å)  x (Å)   y (Å)   z (Å)
F1    -0.859     -0.001     1.564      0.251   -2.553  1.974
C2    5.623      -2.375     4.228      1.057   -2.292  1.015
F3    -1.844     -1.125     -0.628     2.100   -1.488  1.470
F4    -0.509     1.421      0.547      1.657   -3.513  0.640
C5    -4.509     6.025      -8.609     0.475   -1.878  -0.126
O6    3.439      -3.348     6.906      -0.292  -0.484  0.013
C7    0.399      1.441      -1.016     -0.837  0.297   -0.788
S8    -1.086     -0.259     -3.876     -1.041  -0.205  -2.260
C9    -0.139     -8.090     5.659      -1.181  1.697   -0.227
C10   -0.638     -3.433     -1.250     -0.079  2.616   -0.135
F11   0.725      0.163      0.599      0.944   2.209   0.575
F12   2.777      0.245      -3.702     0.254   2.846   -1.350
F13   -1.448     6.387      3.864      -0.594  3.670   0.233
H14   -0.257     -0.946     0.420      -0.294  -2.466  -0.583
H15   0.455      -0.465     0.635      1.113   -1.610  -0.977
H16   -3.677     2.623      -3.098     -1.905  1.848   -0.861
H17   1.549      1.738      -2.244     -1.715  1.316   0.821

Bond to hydrogen, length, relaxed length, force on H away from its neighbour:
C5–H14 1.070 1.089 0.525
C5–H15 1.097 1.088 -0.342
C9–H16 0.974 1.086 5.156
C9–H17 1.236 1.089 -3.107

C=C/C=C(\F)C=O:

Energy above the relaxed shape: 1.034 eV

atom  Fx (eV/Å)  Fy (eV/Å)  Fz (eV/Å)  x (Å)   y (Å)   z (Å)
C1    3.732      -4.234     -1.571     1.834   -0.785  -1.482
C2    -7.188     7.161      0.852      0.927   -0.037  -1.082
C3    1.362      0.518      -0.993     0.023   -0.194  0.087
C4    -1.030     2.127      -1.064     -0.899  0.622   0.570
F5    0.444      -0.775     0.191      -1.259  1.765   -0.089
C6    5.221      -5.249     -2.268     -1.709  0.462   1.807
O7    -4.424     3.890      2.283      -2.496  1.210   2.143
H8    0.853      -0.333     -0.227     1.924   -1.702  -0.919
H9    0.275      -0.226     0.220      2.345   -0.598  -2.414
H10   1.005      -1.736     1.120      0.591   0.907   -1.696
H11   0.343      -1.870     1.196      0.240   -0.965  0.739
H12   -0.593     0.725      0.260      -1.401  -0.526  2.288

Bond to hydrogen, length, relaxed length, force on H away from its neighbour:
C1–H8 1.080 1.081 0.236
C1–H9 1.079 1.080 -0.099
C2–H10 1.175 1.082 -2.267
C3–H11 1.033 1.082 2.223
C6–H12 1.141 1.103 -0.678

C[Si](C)(C)c1ccc(N)s1:

Energy above the relaxed shape: 0.349 eV

atom  Fx (eV/Å)  Fy (eV/Å)  Fz (eV/Å)  x (Å)   y (Å)   z (Å)
C1    0.885      0.397      -0.174     -0.340  1.305   2.309
Si2   0.128      0.404      -0.139     -1.060  0.612   0.722
C3    -0.049     -1.331     0.069      -1.774  2.017   -0.330
C4    -2.283     2.791      -2.452     -2.325  -0.693  1.134
C5    0.779      -0.578     -0.691     0.281   -0.238  -0.241
C6    1.404      1.156      -0.492     0.377   -1.562  -0.634
C7    -1.246     -0.413     0.702      1.574   -1.898  -1.382
C8    0.800      -0.462     -0.930     2.377   -0.817  -1.548
N9    0.255      0.490      0.899      3.563   -0.749  -2.329
S10   -0.471     0.753      0.609      1.700   0.581   -0.873
H11   0.468      -0.238     -0.159     -1.113  1.825   2.904
H12   -0.346     0.565      -0.173     0.112   0.471   2.888
H13   -1.033     -0.748     0.371      0.502   2.029   2.064
H14   0.424      0.420      -0.112     -1.016  2.729   -0.593
H15   0.070      0.151      0.249      -2.204  1.611   -1.256
H16   -0.434     0.382      0.160      -2.546  2.505   0.237
H17   0.245      0.271      0.616      -2.756  -1.106  0.192
H18   0.529      -0.339     -0.263     -3.170  -0.236  1.696
H19   1.386      -2.687     1.995      -1.931  -1.455  1.656
H20   -0.891     -0.983     0.312      -0.380  -2.251  -0.419
H21   0.061      0.341      0.035      1.779   -2.905  -1.743
H22   -0.530     -0.503     -0.443     4.253   -0.120  -1.890
H23   -0.149     0.162      0.014      3.989   -1.665  -2.420

Bond to hydrogen, length, relaxed length, force on H away from its neighbour:
C1–H11 1.105 1.092 -0.525
C1–H12 1.111 1.090 -0.655
C1–H13 1.137 1.091 -1.321
C3–H14 1.073 1.091 0.606
C3–H15 1.099 1.090 -0.293
C3–H16 1.075 1.091 0.569
C4–H17 1.115 1.091 -0.715
C4–H18 1.113 1.091 -0.674
C4–H19 1.004 1.090 3.620
C6–H20 1.046 1.081 1.357
C7–H21 1.089 1.080 -0.315
N9–H22 1.032 1.008 -0.850
N9–H23 1.014 1.006 -0.210

CC#C[C@@H](O)CSC:

Energy above the relaxed shape: 6.215 eV

atom  Fx (eV/Å)  Fy (eV/Å)  Fz (eV/Å)  x (Å)   y (Å)   z (Å)
C1    -3.454     1.432      -6.187     -1.505  -1.887  1.788
C2    -1.389     -3.011     0.981      -0.591  -0.823  1.359
C3    -1.362     -1.383     0.520      0.294   -0.082  1.083
C4    5.617      -1.827     -3.450     1.248   0.806   0.745
O5    1.126      6.036      11.634     2.730   -0.086  0.409
C6    -3.163     5.659      0.043      1.143   1.421   -0.595
S7    0.357      1.278      2.237      0.997   0.648   -2.308
C8    10.342     -12.442    -5.581     -0.785  0.345   -2.150
H9    1.389      -0.146     -0.047     -1.497  -2.916  1.465
H10   -0.983     0.375      4.126      -1.879  -1.796  2.701
H11   2.891      -0.299     1.769      -2.633  -1.650  1.108
H12   0.673      1.363      0.831      1.547   1.404   1.544
H13   -3.352     -4.911     -10.393    2.494   -0.414  -0.308
H14   2.632      -1.571     -1.287     0.011   2.055   -0.353
H15   -0.406     -1.853     -0.354     1.788   2.374   -0.613
H16   -1.071     -0.139     -0.508     -0.934  -0.113  -3.103
H17   -0.875     -1.832     1.578      -0.720  -0.383  -1.429
H18   -8.973     13.269     4.088      -1.251  1.012   -1.909

Bond to hydrogen, length, relaxed length, force on H away from its neighbour:
C1–H9 1.079 1.089 0.164
C1–H10 0.991 1.088 4.207
C1–H11 1.338 1.088 -3.389
C4–H12 1.042 1.091 1.613
O5–H13 0.823 0.965 11.973
C6–H14 1.320 1.089 -3.248
C6–H15 1.151 1.090 -1.756
C8–H16 1.068 1.088 0.662
C8–H17 1.027 1.084 2.352
C8–H18 0.849 1.088 16.518

O=CN(CS)CCCO:

Energy above the relaxed shape: 0.983 eV

atom  Fx (eV/Å)  Fy (eV/Å)  Fz (eV/Å)  x (Å)   y (Å)   z (Å)
O1    -0.034     0.010      0.007      1.093   -2.042  0.711
C2    0.088      -0.063     -0.103     0.268   -1.846  -0.165
N3    -0.269     0.327      -0.247     -0.518  -0.752  -0.259
C4    0.300      3.399      -1.265     -1.442  -0.605  -1.350
S5    0.191      0.190      -0.064     -3.195  -0.883  -0.934
C6    -0.017     0.021      0.032      -0.480  0.268   0.780
C7    0.015      -0.019     -0.007     0.440   1.433   0.440
C8    -0.007     0.013      -0.001     1.896   1.010   0.294
O9    -0.011     -0.057     0.006      2.394   0.395   1.461
H10   0.002      -0.003     -0.002     0.102   -2.566  -0.978
H11   -0.293     -4.040     1.734      -1.320  0.680   -1.927
H12   0.044      0.207      -0.114     -1.205  -1.341  -2.114
H13   -0.030     -0.029     0.015      -3.446  0.345   -0.472
H14   0.004      -0.001     0.010      -0.145  -0.215  1.695
H15   0.002      -0.001     -0.002     -1.501  0.613   0.941
H16   0.005      0.002      -0.001     0.110   1.921   -0.481
H17   -0.007     -0.003     0.008      0.364   2.166   1.244
H18   0.000      0.006      -0.003     2.510   1.891   0.110
H19   0.001      -0.004     -0.008     2.009   0.349   -0.571
H20   0.014      0.046      0.006      2.094   -0.524  1.443

Bond to hydrogen, length, relaxed length, force on H away from its neighbour:
C2–H10 1.099 1.099 0.003
C4–H11 1.414 1.088 -4.405
C4–H12 1.087 1.087 -0.050
S5–H13 1.336 1.336 -0.016
C6–H14 1.088 1.088 0.010
C6–H15 1.090 1.090 -0.002
C7–H16 1.093 1.093 0.000
C7–H17 1.091 1.091 0.004
C8–H18 1.090 1.090 0.005
C8–H19 1.094 1.094 0.009
O9–H20 0.967 0.967 -0.048

OB(O)/C=C/C=C/C=C\OC(F)(F)F:

Energy above the relaxed shape: 6.053 eV

atom  Fx (eV/Å)  Fy (eV/Å)  Fz (eV/Å)  x (Å)   y (Å)   z (Å)
O1    -6.306     -5.978     -5.207     4.901   -1.394  -2.245
B2    0.608      -3.057     -5.316     3.543   -1.432  -2.010
O3    7.107      2.253      2.539      2.844   -2.295  -3.154
C4    0.451      -2.644     -3.898     2.849   -0.699  -0.903
C5    -5.232     1.703      1.852      1.572   -0.600  -0.806
C6    -8.256     -1.787     -4.605     1.050   0.117   0.408
C7    1.459      -3.797     -3.672     -0.363  0.386   0.548
C8    17.763     -2.135     -3.785     -1.063  0.949   1.687
C9    -18.846    0.823      0.737      -2.186  1.131   1.842
O10   3.214      2.446      2.913      -3.229  0.460   0.867
C11   2.665      -10.061    -0.558     -4.492  0.957   1.068
F12   -0.710     -0.414     1.338      -4.936  0.658   2.262
F13   -1.867     -0.755     -0.194     -5.111  0.238   0.129
F14   -1.104     10.370     -1.509     -4.677  2.087   0.834
H15   5.160      5.937      5.629      5.349   -0.873  -1.767
H16   -5.771     0.201      1.044      2.001   -2.199  -2.927
H17   2.468      2.128      3.567      3.495   -0.277  -0.296
H18   1.969      0.260      1.396      0.730   -0.922  -1.550
H19   4.368      2.593      4.134      1.530   0.625   1.063
H20   1.263      1.312      2.233      -1.016  -0.113  -0.332
H21   0.110      0.466      1.176      -0.324  1.382   2.314
H22   -0.515     0.136      0.187      -2.640  1.630   2.668

Bond to hydrogen, length, relaxed length, force on H away from its neighbour:
O1–H15 0.837 0.957 9.672
O3–H16 0.878 0.956 5.831
C4–H17 0.982 1.089 4.744
C5–H18 1.169 1.088 -2.379
C6–H19 0.958 1.086 6.391
C7–H20 1.204 1.083 -2.861
C8–H21 1.061 1.081 0.961
C9–H22 1.066 1.079 0.428

FCC1=C[C@@H](Br)C1:

Energy above the relaxed shape: 0.675 eV

atom  Fx (eV/Å)  Fy (eV/Å)  Fz (eV/Å)  x (Å)   y (Å)   z (Å)
F1    1.187      -0.504     -1.397     2.045   -1.693  0.495
C2    -1.523     -2.803     0.908      1.107   -1.011  1.195
C3    -3.747     2.051      -2.256     0.171   -0.328  0.333
C4    3.602      -2.065     1.401      -1.239  -0.232  0.161
C5    2.743      2.525      3.319      -1.173  0.653   -0.986
Br6   -0.046     0.011      -0.106     -1.989  2.410   -0.589
C7    -0.960     -1.168     0.541      0.422   0.699   -0.824
H8    0.686      1.445      1.404      1.640   -0.378  1.819
H9    0.088      1.166      -0.081     0.602   -1.832  1.775
H10   -0.216     0.351      -0.079     -2.017  -0.804  0.648
H11   -1.586     -1.262     -3.693     -1.547  0.422   -1.873
H12   -0.088     0.243      0.055      0.827   1.653   -0.517
H13   -0.140     0.012      -0.015     0.994   0.303   -1.664

Bond to hydrogen, length, relaxed length, force on H away from its neighbour:
C2–H8 1.036 1.090 2.081
C2–H9 1.125 1.089 -0.932
C4–H10 1.081 1.080 -0.066
C5–H11 0.990 1.085 4.203
C7–H12 1.081 1.088 0.197
C7–H13 1.091 1.088 -0.066

CC(=O)OCOC(=N)CS(C)(=O)=O:

Energy above the relaxed shape: 5.596 eV

atom  Fx (eV/Å)  Fy (eV/Å)  Fz (eV/Å)  x (Å)   y (Å)   z (Å)
C1    5.766      9.066      -6.870     -2.688  -0.127  3.004
C2    -1.268     0.411      1.943      -1.920  -0.504  1.619
O3    0.216      0.200      0.186      -2.130  -0.078  0.521
O4    0.247      0.200      0.102      -1.087  -1.537  1.893
C5    -3.697     7.036      -3.594     -0.253  -1.929  0.842
O6    0.663      0.512      -3.142     0.767   -0.921  0.721
C7    0.917      -2.742     -0.368     1.258   -0.820  -0.635
N8    -1.040     2.521      4.262      1.166   -1.823  -1.504
C9    -3.669     -3.815     1.366      2.240   0.418   -0.783
S10   -9.396     -4.652     -4.707     1.715   1.401   -1.971
C11   6.482      13.293     -3.482     -0.003  1.634   -1.453
O12   1.621      0.411      1.816      1.468   0.634   -3.210
O13   4.486      6.717      0.073      2.358   2.571   -2.057
H14   -1.533     0.080      -0.661     -3.234  0.761   2.801
H15   -5.852     -9.644     3.253      -3.104  -0.897  3.177
H16   2.356      -0.101     2.223      -2.050  0.308   3.666
H17   0.569      -0.401     1.331      -0.798  -1.952  -0.150
H18   3.305      -7.046     2.081      0.178   -2.710  1.120
H19   0.580      0.630      -1.179     1.587   -1.577  -2.362
H20   4.365      -1.834     -1.133     3.083   0.041   -1.125
H21   0.452      1.832      2.750      2.299   0.800   0.148
H22   -0.034     0.121      2.002      -0.058  2.341   -0.681
H23   1.363      -2.411     1.338      -0.469  2.437   -2.274
H24   -6.902     -10.383    0.409      -0.501  0.903   -1.454

Bond to hydrogen, length, relaxed length, force on H away from its neighbour:
C1–H14 1.062 1.084 0.981
C1–H15 0.892 1.088 11.683
C1–H16 1.017 1.087 2.882
C5–H17 1.132 1.085 -1.432
C5–H18 0.934 1.085 8.033
N8–H19 0.987 1.016 1.430
C9–H20 0.985 1.089 4.832
C9–H21 1.008 1.086 3.260
C11–H22 1.048 1.087 1.558
C11–H23 1.239 1.088 -2.961
C11–H24 0.885 1.086 12.466